Distorted molecules: calculated positions (Å), displacements from the relaxed shape (Å), forces (eV/Å, ±0.009) and work on the way back, half of force times distance (eV); atoms in the order of the SMILES, hydrogens last

**C#Cc1ccno1**

10
positions, displacements, forces, work
C -2.719 0.229 -0.092 0.085 0.060 0.022 -12.332 1.317 -0.450 0.490
C -1.595 0.002 -0.104 0.016 -0.013 -0.072 5.208 0.025 0.278 -0.031
C -0.246 0.040 0.089 -0.036 0.196 0.028 1.782 -5.200 1.213 0.525
C 0.848 0.645 -0.267 0.013 -0.010 -0.011 2.963 0.442 1.138 -0.011
C 2.031 -0.054 0.179 0.065 0.072 0.095 -5.226 -3.242 -0.422 0.307
N 1.597 -1.293 0.546 -0.034 0.005 -0.014 1.192 2.408 0.601 0.018
O 0.256 -1.230 0.617 0.010 0.098 0.067 -1.187 0.334 -0.642 0.011
H -4.000 0.325 -0.151 -0.145 0.023 0.036 4.895 -0.320 0.215 0.355
H 0.866 1.586 -0.581 0.073 -0.061 0.083 0.143 3.670 -1.623 0.174
H 3.014 0.141 0.026 0.004 0.021 0.028 2.561 0.568 -0.306 -0.007

Sum of the work: 1.830 eV. Energy above the relaxed shape: 2.004 eV

**CN(C)C(=O)CC1CC1**

22
positions, displacements, forces, work
C 2.806 0.837 -0.072 -0.007 -0.014 -0.024 2.545 -6.673 9.776 0.080
N 1.531 0.638 0.306 0.109 -0.160 -0.047 -3.798 10.917 0.173 1.084
C 0.653 2.080 0.191 -0.033 0.054 0.026 -0.813 -4.342 -4.122 0.157
C 0.915 -0.347 0.682 0.044 0.063 0.018 -1.504 -8.937 2.741 0.290
O 1.487 -1.481 0.701 -0.048 -0.044 0.017 -0.605 1.037 -0.039 0.009
C -0.529 -0.348 1.118 0.085 0.114 0.147 0.434 -4.660 2.084 0.094
C -1.326 -0.606 0.019 0.116 -0.138 0.311 -5.821 3.894 -12.700 2.581
C -2.756 -1.175 -0.474 -0.056 0.113 -0.140 20.137 -12.325 18.406 2.549
C -1.334 -1.747 -1.132 0.152 -0.019 -0.025 -1.294 -2.170 7.534 0.172
H 3.274 -0.216 0.178 -0.012 -0.127 -0.032 -0.142 2.192 -0.459 0.131
H 2.804 0.929 -0.951 -0.095 -0.084 0.174 0.747 1.604 -12.671 1.205
H 3.224 1.611 0.421 -0.086 -0.062 -0.046 1.607 2.317 1.642 0.179
H -0.367 1.964 0.722 -0.040 0.023 0.183 1.679 0.083 -1.832 0.200
H 0.770 2.200 -1.101 0.126 -0.099 -0.208 -1.361 -0.273 3.752 0.462
H 1.040 2.969 0.516 -0.142 0.133 -0.187 2.100 1.648 1.476 0.178
H -0.857 -1.451 1.613 -0.096 -0.048 0.115 1.784 2.915 0.389 0.133
H -0.881 0.525 1.546 0.043 0.182 -0.092 -0.652 1.132 1.770 -0.008
H -1.572 0.536 -0.763 -0.109 0.078 0.087 1.606 -2.542 1.982 0.100
H -3.117 -1.814 0.640 -0.160 0.031 0.085 0.554 1.268 -3.718 0.183
H -3.388 -0.893 -0.892 0.153 0.008 -0.004 -16.824 8.948 -11.703 1.228
H -0.948 -2.865 -0.565 -0.026 -0.297 0.165 -1.368 3.387 -2.161 0.663
H -1.593 -1.754 -2.127 -0.080 -0.115 0.054 0.989 0.578 -2.320 0.135

Sum of the work: 11.806 eV. Energy above the relaxed shape: 11.812 eV